Conformers (computed, isolated molecules, atoms numbered as in the SMILES, hydrogens last, ±0.1 kcal/mol)

N[C@@H](NC(=O)c1ccncn1)c1cc[nH]n1:

| conformer | shape | energy above the lowest (kcal/mol) |
| --- | --- | --- |
| 1 | H17-N1-C2-N3 -58°; N1-C2-N3-C4 -67°; C2-N3-C4-O5 3°; N3-C4-C6-C7 180°; N1-C2-C12-C13 43° | 0.00 |
| 2 | H17-N1-C2-N3 97°; N1-C2-N3-C4 -152°; C2-N3-C4-O5 -3°; N3-C4-C6-C7 -180°; N1-C2-C12-C13 -168°; hydrogen bond N1-H···N16 2.18 Å | 2.46 |
| 3 | H17-N1-C2-N3 59°; N1-C2-N3-C4 61°; C2-N3-C4-O5 -9°; N3-C4-C6-C7 178°; N1-C2-C12-C13 25° | 3.15 |
| 4 | H17-N1-C2-N3 177°; N1-C2-N3-C4 60°; C2-N3-C4-O5 7°; N3-C4-C6-C7 -177°; N1-C2-C12-C13 -153° | 4.86 |

O=C(CC#Cc1cc2ccsc2nn1)c1c[nH]nn1:

| conformer | shape | energy above the lowest (kcal/mol) |
| --- | --- | --- |
| 1 | O1-C2-C3-C4 1°; O1-C2-C15-C16 1° | 0.00 |
| 2 | O1-C2-C3-C4 -3°; O1-C2-C15-C16 2° | 0.14 |
| 3 | O1-C2-C3-C4 113°; O1-C2-C15-C16 -7° | 0.50 |
| 4 | O1-C2-C3-C4 111°; O1-C2-C15-C16 -9° | 0.63 |
| 5 | O1-C2-C3-C4 110°; O1-C2-C15-C16 -10° | 0.69 |

COc1ccc(CC(=S)c2ccc(Cl)cc2)cc1:

| conformer | shape | energy above the lowest (kcal/mol) |
| --- | --- | --- |
| 1 | C1-O2-C3-C4 180°; C5-C6-C7-C8 -137°; C6-C7-C8-S9 -104°; C7-C8-C10-C11 172° | 0.00 |
| 2 | C1-O2-C3-C4 0°; C5-C6-C7-C8 -51°; C6-C7-C8-S9 110°; C7-C8-C10-C11 172° | 0.04 |
| 3 | C1-O2-C3-C4 -1°; C5-C6-C7-C8 135°; C6-C7-C8-S9 116°; C7-C8-C10-C11 169° | 0.12 |
| 4 | C1-O2-C3-C4 0°; C5-C6-C7-C8 113°; C6-C7-C8-S9 108°; C7-C8-C10-C11 152° | 0.35 |
| 5 | C1-O2-C3-C4 179°; C5-C6-C7-C8 105°; C6-C7-C8-S9 106°; C7-C8-C10-C11 -30° | 0.45 |